Bond strengths, calculated (isolated molecules, 298.15 K, ±0.5 kcal/mol)

C#CCN(C)C(=O)COC:

bond  radicals formed                              bond dissociation enthalpy (kcal/mol)
C-H   [C]#CCN(C)C(=O)COC + hydrogen atom ([H])     133.3
C-C   [C]#C + [CH2]N(C)C(=O)COC                    115.9
C-H   C#CCN(C)C(=O)CO[CH2] + hydrogen atom ([H])   97.0
C-H   C#CCN([CH2])C(=O)COC + hydrogen atom ([H])   94.0
C-N   C#CC[N]C + COC[C]=O                          91.3
C-N   C#CC[N]C(=O)COC + methyl radical ([CH3])     90.9
C-H   C#CCN(C)C(=O)[CH]OC + hydrogen atom ([H])    90.0
C-O   C#CCN(C)C(=O)C[O] + methyl radical ([CH3])   83.9
C-H   C#C[CH]N(C)C(=O)COC + hydrogen atom ([H])    82.0
C-O   C#CCN(C)C([CH2])=O + methoxy radical (C[O])  81.0
C-C   C#CCN(C)[C]=O + [CH2]OC                      80.9
C-N   C#C[CH2] + C[N]C(=O)COC                      77.3

C#CCN(C)C(=O)COC(C)=O:

bond  radicals formed                                  bond dissociation enthalpy (kcal/mol)
C-H   [C]#CCN(C)C(=O)COC(C)=O + hydrogen atom ([H])    133.1
C-C   [C]#C + [CH2]N(C)C(=O)COC(C)=O                   115.1
C-O   C#CCN(C)C(=O)C[O] + acetyl radical (C[C]=O)      99.6
C-H   C#CCN(C)C(=O)COC([CH2])=O + hydrogen atom ([H])  99.1
C-C   C#CCN(C)C(=O)CO[C]=O + methyl radical ([CH3])    96.4
C-H   C#CCN(C)C(=O)[CH]OC(C)=O + hydrogen atom ([H])   93.8
C-H   C#CCN([CH2])C(=O)COC(C)=O + hydrogen atom ([H])  93.4
C-N   C#CC[N]C + CC(=O)OC[C]=O                         91.7
C-N   C#CC[N]C(=O)COC(C)=O + methyl radical ([CH3])    89.4
C-O   C#CCN(C)C([CH2])=O + CC([O])=O                   83.8
C-C   C#CCN(C)[C]=O + [CH2]OC(C)=O                     83.3
C-H   C#C[CH]N(C)C(=O)COC(C)=O + hydrogen atom ([H])   82.3
C-N   C#C[CH2] + C[N]C(=O)COC(C)=O                     75.9

C#CCN(C)C(=O)CS:

bond  radicals formed                               bond dissociation enthalpy (kcal/mol)
C-H   [C]#CCN(C)C(=O)CS + hydrogen atom ([H])       133.4
C-C   [C]#C + [CH2]N(C)C(=O)CS                      115.4
C-H   C#CCN([CH2])C(=O)CS + hydrogen atom ([H])     94.0
C-N   C#CC[N]C + O=[C]CS                            91.5
C-N   C#CC[N]C(=O)CS + methyl radical ([CH3])       90.0
S-H   C#CCN(C)C(=O)C[S] + hydrogen atom ([H])       87.7
C-H   C#CCN(C)C(=O)[CH]S + hydrogen atom ([H])      85.1
C-H   C#C[CH]N(C)C(=O)CS + hydrogen atom ([H])      82.1
C-C   C#CCN(C)[C]=O + [CH2]S                        78.7
C-N   C#C[CH2] + C[N]C(=O)CS                        76.5
C-S   C#CCN(C)C([CH2])=O + sulfanyl radical ([SH])  70.9

C#CCN(C)C(=O)C[N+](=O)[O-]:

bond  radicals formed                                       bond dissociation enthalpy (kcal/mol)
C-H   [C]#CCN(C)C(=O)C[N+](=O)[O-] + hydrogen atom ([H])    133.5
C-C   [C]#C + [CH2]N(C)C(=O)C[N+](=O)[O-]                   116.0
C-H   C#CCN(C)C(=O)[CH][N+](=O)[O-] + hydrogen atom ([H])   97.2
C-H   C#CCN([CH2])C(=O)C[N+](=O)[O-] + hydrogen atom ([H])  94.7
C-N   C#CC[N]C + O=[C]C[N+](=O)[O-]                         93.2
C-N   C#CC[N]C(=O)C[N+](=O)[O-] + methyl radical ([CH3])    90.5
C-H   C#C[CH]N(C)C(=O)C[N+](=O)[O-] + hydrogen atom ([H])   82.7
C-C   C#CCN(C)[C]=O + [CH2][N+](=O)[O-]                     82.0
C-N   C#C[CH2] + C[N]C(=O)C[N+](=O)[O-]                     77.6
C-N   C#CCN(C)C([CH2])=O + O=[N+][O-]                       54.1

C=C(C)CC(=O)N(C)CC(F)(F)F:

bond  radicals formed                                      bond dissociation enthalpy (kcal/mol)
C-F   C=C(C)CC(=O)N(C)C[C](F)F + fluorine atom ([F])       127.3
C-H   [CH]=C(C)CC(=O)N(C)CC(F)(F)F + hydrogen atom ([H])   112.3
C-C   C=[C]CC(=O)N(C)CC(F)(F)F + methyl radical ([CH3])    100.1
C-C   C=[C]C + [CH2]C(=O)N(C)CC(F)(F)F                     95.4
C-H   C=C(C)CC(=O)N(C)[CH]C(F)(F)F + hydrogen atom ([H])   94.8
C-H   [CH2]N(CC(F)(F)F)C(=O)CC(=C)C + hydrogen atom ([H])  93.9
C-C   [CH2]N(C)C(=O)CC(=C)C + F[C](F)F                     91.2
C-N   C=C(C)CC(=O)[N]C + [CH2]C(F)(F)F                     90.6
C-N   C=C(C)C[C]=O + C[N]CC(F)(F)F                         90.6
C-N   C=C(C)CC(=O)[N]CC(F)(F)F + methyl radical ([CH3])    90.0
C-H   [CH2]C(=C)CC(=O)N(C)CC(F)(F)F + hydrogen atom ([H])  88.8
C-H   C=C(C)[CH]C(=O)N(C)CC(F)(F)F + hydrogen atom ([H])   86.1
C-C   [CH2]C(=C)C + CN([C]=O)CC(F)(F)F                     73.6

C=C(C)CC(=O)N(C)CCN:

bond  radicals formed                                 bond dissociation enthalpy (kcal/mol)
C-H   [CH]=C(C)CC(=O)N(C)CCN + hydrogen atom ([H])    111.5
N-H   C=C(C)CC(=O)N(C)CC[NH] + hydrogen atom ([H])    99.5
C-C   C=[C]CC(=O)N(C)CCN + methyl radical ([CH3])     99.4
C-C   C=[C]C + [CH2]C(=O)N(C)CCN                      95.7
C-H   C=C(C)CC(=O)N(C)[CH]CN + hydrogen atom ([H])    93.7
C-H   [CH2]N(CCN)C(=O)CC(=C)C + hydrogen atom ([H])   93.0
C-N   C=C(C)CC(=O)[N]C + [CH2]CN                      91.1
C-H   C=C(C)CC(=O)N(C)C[CH]N + hydrogen atom ([H])    90.2
C-N   C=C(C)C[C]=O + C[N]CCN                          90.1
C-N   C=C(C)CC(=O)[N]CCN + methyl radical ([CH3])     89.3
C-H   [CH2]C(=C)CC(=O)N(C)CCN + hydrogen atom ([H])   88.8
C-N   [CH2]CN(C)C(=O)CC(=C)C + amino radical ([NH2])  87.3
C-H   C=C(C)[CH]C(=O)N(C)CCN + hydrogen atom ([H])    86.0
C-C   [CH2]N(C)C(=O)CC(=C)C + [CH2]N                  75.7
C-C   [CH2]C(=C)C + CN([C]=O)CCN                      72.4

C=C(C)CN(C)C(C)=O:

bond  radicals formed                              bond dissociation enthalpy (kcal/mol)
C-H   [CH]=C(C)CN(C)C(C)=O + hydrogen atom ([H])   112.2
C-C   C=[C]CN(C)C(C)=O + methyl radical ([CH3])    100.7
C-H   [CH2]C(=O)N(C)CC(=C)C + hydrogen atom ([H])  98.9
C-H   [CH2]N(CC(=C)C)C(C)=O + hydrogen atom ([H])  92.1
C-N   C=C(C)C[N]C + acetyl radical (C[C]=O)        91.3
C-C   C=[C]C + [CH2]N(C)C(C)=O                     91.0
C-N   C=C(C)C[N]C(C)=O + methyl radical ([CH3])    90.0
C-H   [CH2]C(=C)CN(C)C(C)=O + hydrogen atom ([H])  89.2
C-C   C=C(C)CN(C)[C]=O + methyl radical ([CH3])    86.0
C-H   C=C(C)[CH]N(C)C(C)=O + hydrogen atom ([H])   84.6
C-N   [CH2]C(=C)C + C[N]C(C)=O                     77.2

C=CCC(=O)N(C)C:

bond  radicals formed                           bond dissociation enthalpy (kcal/mol)
C-H   [CH]=CCC(=O)N(C)C + hydrogen atom ([H])   111.0
C-H   C=[C]CC(=O)N(C)C + hydrogen atom ([H])    107.6
C-C   vinyl radical ([CH]=C) + [CH2]C(=O)N(C)C  96.8
C-H   [CH2]N(C)C(=O)CC=C + hydrogen atom ([H])  91.9
C-N   C=CC[C]=O + C[N]C                         89.9
C-N   C=CCC(=O)[N]C + methyl radical ([CH3])    88.8
C-H   C=C[CH]C(=O)N(C)C + hydrogen atom ([H])   82.4
C-C   allyl radical ([CH2]C=C) + CN(C)[C]=O     69.7